# Reaction enthalpies from bond strengths (calculated, isolated molecules, 298.15 K, bond dissociation enthalpies in kcal/mol, ±0.5 kcal/mol)

CN=NCCF + chlorine (ClCl) -> FCCN=NCCl + hydrogen chloride (Cl)
Broken: C-H in CN=NCCF 89.0, Cl-Cl in chlorine (ClCl) 57.8
Formed: C-Cl in FCCN=NCCl 69.7, H-Cl in hydrogen chloride (Cl) 103.0
ΔH = 146.8 - 172.7 = -25.9 kcal/mol

Fc1cccnc1F + hydrogen sulfide (S) -> Fc1ncccc1S + hydrogen fluoride (F)
Broken: C-F in Fc1cccnc1F 123.7, S-H in hydrogen sulfide (S) 90.9
Formed: C-S in Fc1ncccc1S 89.4, F-H in hydrogen fluoride (F) 136.3
ΔH = 214.6 - 225.7 = -11.1 kcal/mol

N#CCC#CCC=O + hydrogen ([H][H]) -> acetonitrile (CC#N) + C#CCC=O
Broken: C-C in N#CCC#CCC=O 114.1, H-H in hydrogen ([H][H]) 104.1
Formed: C-H in acetonitrile (CC#N) 96.3, C-H in C#CCC=O 133.7
ΔH = 218.2 - 230.0 = -11.8 kcal/mol